Bond dissociation enthalpies, computed (isolated molecules, 298.15 K, ±2 kJ/mol):

O=[N+]([O-])Oc1ccc(CO)cc1

bond: radicals formed, bond dissociation enthalpy (kJ/mol)
- N-O: O=[N+][O-] + [O]c1ccc(CO)cc1, 72
- C-O: [CH2]c1ccc(O[N+](=O)[O-])cc1 + [OH], 339
- C-H: O=[N+]([O-])Oc1ccc([CH]O)cc1 + [H], 345
- C-O: [O][N+](=O)[O-] + OCc1cc[c]cc1, 394
- C-C: O=[N+]([O-])Oc1cc[c]cc1 + [CH2]O, 417
- O-H: [O]Cc1ccc(O[N+](=O)[O-])cc1 + [H], 441
- C-H: O=[N+]([O-])Oc1c[c]c(CO)cc1 + [H], 473
- C-H: O=[N+]([O-])Oc1[c]cc(CO)cc1 + [H], 481

C=CC=CNCC=C

- C-N: C=CC=C[NH] + [CH2]C=C, 210
- C-H: C=C[CH]NC=CC=C + [H], 322
- N-H: C=CC=C[N]CC=C + [H], 333
- C-C: [CH2]NC=CC=C + [CH]=C, 381
- C-H: C=[C]C=CNCC=C + [H], 416
- C-N: [CH]=CC=C + C=CC[NH], 424
- C-H: C=C[C]=CNCC=C + [H], 445
- C-H: C=CC=[C]NCC=C + [H], 448
- C-H: C=[C]CNC=CC=C + [H], 454
- C-H: [CH]=CCNC=CC=C + [H], 466
- C-H: [CH]=CC=CNCC=C + [H], 468
- C-C: [CH]=C + [CH]=CNCC=C, 491

C=Cc1cc(OC)cc(S(C)(=O)=O)c1

- C-O: C=Cc1cc([O])cc(S(C)(=O)=O)c1 + [CH3], 284
- C-S: C=Cc1cc(OC)cc([S](=O)=O)c1 + [CH3], 300
- C-S: C=Cc1c[c]cc(OC)c1 + C[S](=O)=O, 349
- C-H: [CH2]Oc1cc(C=C)cc(S(C)(=O)=O)c1 + [H], 411
- C-O: C=Cc1c[c]cc(S(C)(=O)=O)c1 + C[O], 431
- C-H: C=[C]c1cc(OC)cc(S(C)(=O)=O)c1 + [H], 436
- C-H: [CH2]S(=O)(=O)c1cc(C=C)cc(OC)c1 + [H], 436
- C-H: [CH]=Cc1cc(OC)cc(S(C)(=O)=O)c1 + [H], 466
- C-H: C=Cc1[c]c(OC)cc(S(C)(=O)=O)c1 + [H], 473
- C-H: C=Cc1[c]c(S(C)(=O)=O)cc(OC)c1 + [H], 480
- C-H: C=Cc1cc(OC)[c]c(S(C)(=O)=O)c1 + [H], 481
- C-C: [CH]=C + COc1c[c]cc(S(C)(=O)=O)c1, 487

C=CC(CF)OC(C)=O

- C-O: C=C[CH]CF + CC([O])=O, 311
- C-C: C=C[CH]OC(C)=O + [CH2]F, 315
- C-H: C=C[C](CF)OC(C)=O + [H], 358
- C-C: C=CC(CF)O[C]=O + [CH3], 396
- C-C: [CH]=C + CC(=O)O[CH]CF, 411
- C-H: [CH2]C(=O)OC(C=C)CF + [H], 412
- C-H: C=CC([CH]F)OC(C)=O + [H], 419
- C-O: C=CC([O])CF + C[C]=O, 422
- C-H: C=[C]C(CF)OC(C)=O + [H], 459
- C-H: [CH]=CC(CF)OC(C)=O + [H], 467
- C-F: [CH2]C(C=C)OC(C)=O + [F], 471

C=Cc1coc(C(=O)OC)n1

- C-O: C=Cc1coc(C([O])=O)n1 + [CH3], 374
- C-H: [CH2]OC(=O)c1nc(C=C)co1 + [H], 416
- C-O: C=Cc1coc([C]=O)n1 + C[O], 420
- C-C: C=Cc1co[c]n1 + CO[C]=O, 454
- C-H: C=[C]c1coc(C(=O)OC)n1 + [H], 462
- C-H: [CH]=Cc1coc(C(=O)OC)n1 + [H], 472
- C-H: C=Cc1[c]oc(C(=O)OC)n1 + [H], 508
- C-C: [CH]=C + COC(=O)c1n[c]co1, 521

CSc1cccc(NCC(C)C)c1

- C-S: [CH3] + CC(C)CNc1cccc([S])c1, 279
- C-N: CSc1cccc([NH])c1 + [CH2]C(C)C, 308
- C-C: [CH2]Nc1cccc(SC)c1 + C[CH]C, 333
- C-S: C[S] + CC(C)CNc1c[c]ccc1, 361
- C-C: C[CH]CNc1cccc(SC)c1 + [CH3], 372
- N-H: CSc1cccc([N]CC(C)C)c1 + [H], 373
- C-H: CSc1cccc(N[CH]C(C)C)c1 + [H], 387
- C-H: [CH2]Sc1cccc(NCC(C)C)c1 + [H], 393
- C-H: CSc1cccc(NC[C](C)C)c1 + [H], 406
- C-N: CSc1c[c]ccc1 + CC(C)C[NH], 420
- C-H: [CH2]C(C)CNc1cccc(SC)c1 + [H], 427
- C-H: CSc1c[c]cc(NCC(C)C)c1 + [H], 469
- C-H: CSc1[c]c(NCC(C)C)ccc1 + [H], 473
- C-H: CSc1cc[c]c(NCC(C)C)c1 + [H], 474
- C-H: CSc1[c]ccc(NCC(C)C)c1 + [H], 474

CC(CCC(N)=O)Cc1ccccc1

- C-C: C[CH]CCC(N)=O + [CH2]c1ccccc1, 324
- C-C: [CH2]C(C)Cc1ccccc1 + [CH2]C(N)=O, 365
- C-H: CC([CH]c1ccccc1)CCC(N)=O + [H], 365
- C-C: [CH3] + NC(=O)CC[CH]Cc1ccccc1, 368
- C-C: [CH2]CC(C)Cc1ccccc1 + N[C]=O, 369
- C-C: C[CH]Cc1ccccc1 + [CH2]CC(N)=O, 375
- C-H: CC(C[CH]C(N)=O)Cc1ccccc1 + [H], 390
- C-H: C[C](CCC(N)=O)Cc1ccccc1 + [H], 400
- C-H: CC([CH]CC(N)=O)Cc1ccccc1 + [H], 413
- C-N: CC(CC[C]=O)Cc1ccccc1 + [NH2], 417
- C-H: [CH2]C(CCC(N)=O)Cc1ccccc1 + [H], 426
- C-C: [CH2]C(C)CCC(N)=O + [c]1ccccc1, 435
- C-H: CC(CCC(N)=O)Cc1[c]cccc1 + [H], 470
- C-H: CC(CCC(N)=O)Cc1c[c]ccc1 + [H], 471
- N-H: CC(CCC([NH])=O)Cc1ccccc1 + [H], 472
- C-H: CC(CCC(N)=O)Cc1cc[c]cc1 + [H], 473

O=C1CC(Cl)CCN1F

- F-N: O=C1CC(Cl)CC[N]1 + [F], 300
- C-Cl: O=C1C[CH]CCN1F + [Cl], 352
- C-H: O=C1CC(Cl)C[CH]N1F + [H], 398
- C-H: O=C1[CH]C(Cl)CCN1F + [H], 404
- C-H: O=C1C[C](Cl)CCN1F + [H], 405
- C-H: O=C1CC(Cl)[CH]CN1F + [H], 419